Reaction thermochemistry, computed (gas phase, 298.15 K, machine-learned potential, ±3 kJ/mol)

| reaction | type | reaction enthalpy (kJ/mol) | Gibbs energy of reaction (kJ/mol) |
| --- | --- | --- | --- |
| COCC(=O)c1cccc(C2CC2)c1 + water, O → COCC(O)(O)c1cccc(C2CC2)c1 | hydration of the carbonyl group | -23.9 | 24.8 |
| COCC(=O)c1cccc(C2CC2)c1 + hydroxylamine, NO → COCC(=NO)c1cccc(C2CC2)c1 + water, O | oxime formation | -39.4 | -32.8 |
| COCC(=O)c1cccc(C2CC2)c1 + chlorine, ClCl → COCC(=O)c1cccc(C2CC2)c1Cl + hydrogen chloride, Cl | chlorination of the aromatic ring | -106.3 | -103.4 |
| COCC(=O)c1cccc(C2CC2)c1 + hydrogen, [H][H] → COCC(=O)c1cccc(C(C)C)c1 | opening of the three-membered ring with hydrogen | -154.0 | -121.1 |
| COCC(=O)c1cccc(C2CC2)c1 + hydrogen, [H][H] → CCCc1cccc(C(=O)COC)c1 | opening of the three-membered ring with hydrogen | -150.5 | -117.7 |
| COCC(=O)c1cccc(C2CC2)c1 + methanol, CO → COCC(O)(OC)c1cccc(C2CC2)c1 | addition of methanol to the carbonyl group | -46.7 | 8.5 |
| COCC(=O)c1cccc(C2CC2)c1 + methane, C → CCOC + O=Cc1cccc(C2CC2)c1 | exchange of groups with methane | 19.8 | 9.6 |
| COCC(=O)c1cccc(C2CC2)c1 + chlorine, ClCl → COCC(=O)c1cccc(C2(Cl)CC2)c1 + hydrogen chloride, Cl | chlorination of a saturated carbon | -118.2 | -115.1 |
| COCC(=O)c1cccc(C=O)c1 + hydrogen cyanide, C#N → COCC(O)(C#N)c1cccc(C=O)c1 | addition of hydrogen cyanide to the carbonyl group | -48.1 | -1.0 |
| COCC(=O)c1cccc(C=O)c1 + methanol, CO → COCC(O)(OC)c1cccc(C=O)c1 | addition of methanol to the carbonyl group | -47.9 | 7.0 |
| COCC(=O)c1cccc(C=O)c1 + chlorine, ClCl → COCC(=O)c1cc(Cl)cc(C=O)c1 + hydrogen chloride, Cl | chlorination of the aromatic ring | -118.2 | -115.9 |
| COCC(=O)c1cccc(C=O)c1 + chlorine, ClCl → COCC(=O)c1cccc(C=O)c1Cl + hydrogen chloride, Cl | chlorination of the aromatic ring | -98.6 | -96.0 |
| COCC(=O)c1cccc(C=O)c1 + hydrogen, [H][H] → COCC(=O)c1cccc(CO)c1 | hydrogenation of the C=O bond | -59.4 | -24.4 |
| COCC(=O)c1cccc(C=O)c1 + methanol, CO → COCC(=O)c1cccc(C(O)OC)c1 | addition of methanol to the carbonyl group | -35.3 | 18.2 |
| COCC(=O)c1cccc(C=O)c1 + hydroxylamine, NO → COCC(=NO)c1cccc(C=O)c1 + water, O | oxime formation | -45.1 | -37.4 |
| COCC(=O)c1cccc(C=O)c1 + methane, C → formaldehyde, C=O + COCC(=O)c1cccc(C)c1 | exchange of groups with methane | 50.4 | 42.0 |
| COCC(=O)c1cccc(CN)c1 + chlorine, ClCl → COCC(=O)c1cccc(C(N)Cl)c1 + hydrogen chloride, Cl | chlorination of a saturated carbon | -140.7 | -135.7 |
| COCC(=O)c1cccc(CN)c1 + hydrogen, [H][H] → COCC(O)c1cccc(CN)c1 | hydrogenation of the C=O bond | -69.5 | -33.1 |
| COCC(=O)c1cccc(CN)c1 + methane, C → CC(=O)c1cccc(CN)c1 + dimethyl ether, COC | exchange of groups with methane | 7.8 | -0.4 |
| COCC(=O)c1cccc(CN)c1 + methylamine, CN → CN=C(COC)c1cccc(CN)c1 + water, O | imine formation with methylamine | 1.9 | 7.3 |
| COCC(=O)c1cccc(CN)c1 + water, O → COCC(O)(O)c1cccc(CN)c1 | hydration of the carbonyl group | -27.1 | 22.1 |
| COCC(=O)c1cccc(CN)c1 + methane, C → CCOC + NCc1cccc(C=O)c1 | exchange of groups with methane | 19.8 | 9.5 |
| COCC(=O)c1cccc(CN)c1 + nitric acid, O[N+](=O)[O-] → COCC(=O)c1ccc([N+](=O)[O-])c(CN)c1 + water, O | nitration of the aromatic ring with nitric acid | -115.7 | -108.0 |
| COCC(=O)c1cccc(CN)c1 + methanol, CO → COCC(O)(OC)c1cccc(CN)c1 | addition of methanol to the carbonyl group | -45.9 | 9.1 |
| COCC(=O)c1cccc(CO)c1 + methylamine, CN → CN=C(COC)c1cccc(CO)c1 + water, O | imine formation with methylamine | 1.4 | 6.3 |
| COCC(=O)c1cccc(CO)c1 + nitric acid, O[N+](=O)[O-] → COCC(=O)c1cccc(CO)c1[N+](=O)[O-] + water, O | nitration of the aromatic ring with nitric acid | -110.6 | -97.9 |
| COCC(=O)c1cccc(CO)c1 + chlorine, ClCl → COCC(=O)c1cc(CO)ccc1Cl + hydrogen chloride, Cl | chlorination of the aromatic ring | -108.3 | -105.4 |
| COCC(=O)c1cccc(CO)c1 + chlorine, ClCl → COCC(=O)c1cccc(C(O)Cl)c1 + hydrogen chloride, Cl | chlorination of a saturated carbon | -137.2 | -132.8 |
| COCC(=O)c1cccc(CO)c1 + nitric acid, O[N+](=O)[O-] → COCC(=O)c1cc(CO)ccc1[N+](=O)[O-] + water, O | nitration of the aromatic ring with nitric acid | -115.3 | -106.8 |
| COCC(=O)c1cccc(CO)c1 + hydrogen cyanide, C#N → COCC(O)(C#N)c1cccc(CO)c1 | addition of hydrogen cyanide to the carbonyl group | -47.3 | -0.4 |
| COCC(=O)c1cccc(CO)c1 + methanol, CO → COCC(O)(OC)c1cccc(CO)c1 | addition of methanol to the carbonyl group | -45.7 | 9.1 |
| COCC(=O)c1cccc(CO)c1 + hydrogen, [H][H] → COCC(O)c1cccc(CO)c1 | hydrogenation of the C=O bond | -70.1 | -33.8 |
| COCC(=O)c1cccc(F)c1 + chlorine, ClCl → COCC(=O)c1cccc(F)c1Cl + hydrogen chloride, Cl | chlorination of the aromatic ring | -97.8 | -95.1 |
| COCC(=O)c1cccc(F)c1 + chlorine, ClCl → COCC(=O)c1cc(F)ccc1Cl + hydrogen chloride, Cl | chlorination of the aromatic ring | -104.9 | -102.1 |
| COCC(=O)c1cccc(F)c1 + methanol, CO → COCC(O)(OC)c1cccc(F)c1 | addition of methanol to the carbonyl group | -38.8 | 16.0 |
| COCC(=O)c1cccc(F)c1 + hydroxylamine, NO → COCC(=NO)c1cccc(F)c1 + water, O | oxime formation | -45.1 | -37.4 |
| COCC(=O)c1cccc(F)c1 + hydrogen, [H][H] → COCC(O)c1cccc(F)c1 | hydrogenation of the C=O bond | -72.7 | -36.0 |
| COCC(=O)c1cccc(F)c1 + methylamine, CN → CN=C(COC)c1cccc(F)c1 + water, O | imine formation with methylamine | 0.0 | 5.5 |
| COCC(=O)c1cccc(F)c1 + methane, C → CC(=O)c1cccc(F)c1 + dimethyl ether, COC | exchange of groups with methane | 8.2 | 0.4 |
| COCC(=O)c1cccc(F)c1 + hydrogen cyanide, C#N → COCC(O)(C#N)c1cccc(F)c1 | addition of hydrogen cyanide to the carbonyl group | -49.1 | -1.9 |
| COCC(=O)c1cccc(N)c1 + hydroxylamine, NO → COCC(=NO)c1cccc(N)c1 + water, O | oxime formation | -42.5 | -34.8 |
| COCC(=O)c1cccc(N)c1 + chlorine, ClCl → Nc1cccc(C(=O)COCCl)c1 + hydrogen chloride, Cl | chlorination of a saturated carbon | -137.9 | -133.4 |
| COCC(=O)c1cccc(N)c1 + nitric acid, O[N+](=O)[O-] → COCC(=O)c1ccc([N+](=O)[O-])c(N)c1 + water, O | nitration of the aromatic ring with nitric acid | -130.2 | -123.8 |
| COCC(=O)c1cccc(N)c1 + nitric acid, O[N+](=O)[O-] → COCC(=O)c1cc(N)ccc1[N+](=O)[O-] + water, O | nitration of the aromatic ring with nitric acid | -121.8 | -113.8 |
| COCC(=O)c1cccc(N)c1 + chlorine, ClCl → COCC(=O)c1cc(N)cc(Cl)c1 + hydrogen chloride, Cl | chlorination of the aromatic ring | -122.7 | -120.2 |
| COCC(=O)c1cccc(N)c1 + methanol, CO → COCC(O)(OC)c1cccc(N)c1 | addition of methanol to the carbonyl group | -46.3 | 9.1 |
| COCC(=O)c1cccc(N)c1 + methane, C → CCOC + Nc1cccc(C=O)c1 | exchange of groups with methane | 19.0 | 9.3 |
| COCC(=O)c1cccc(N)c1 + methylamine, CN → CN=C(COC)c1cccc(N)c1 + water, O | imine formation with methylamine | -0.1 | 5.2 |
| COCC(=O)c1cccc(O)c1 + chlorine, ClCl → COCC(=O)c1ccc(Cl)c(O)c1 + hydrogen chloride, Cl | chlorination of the aromatic ring | -125.5 | -122.7 |
| COCC(=O)c1cccc(O)c1 + chlorine, ClCl → O=C(COCCl)c1cccc(O)c1 + hydrogen chloride, Cl | chlorination of a saturated carbon | -136.7 | -132.2 |
| COCC(=O)c1cccc(O)c1 + chlorine, ClCl → COC(Cl)C(=O)c1cccc(O)c1 + hydrogen chloride, Cl | chlorination of a saturated carbon | -132.6 | -129.3 |
| COCC(=O)c1cccc(O)c1 + water, O → COCC(O)(O)c1cccc(O)c1 | hydration of the carbonyl group | -28.3 | 20.9 |
| COCC(=O)c1cccc(O)c1 + methane, C → CCOC + O=Cc1cccc(O)c1 | exchange of groups with methane | 19.8 | 10.2 |
| COCC(=O)c1cccc(O)c1 + chlorine, ClCl → COCC(=O)c1cccc(O)c1Cl + hydrogen chloride, Cl | chlorination of the aromatic ring | -111.4 | -107.5 |
| COCC(=O)c1cccc(O)c1 + hydrogen cyanide, C#N → COCC(O)(C#N)c1cccc(O)c1 | addition of hydrogen cyanide to the carbonyl group | -47.5 | -0.4 |
| COCC(=O)c1cccc(O)c1 + methane, C → CC(=O)c1cccc(O)c1 + dimethyl ether, COC | exchange of groups with methane | 7.6 | -0.2 |
| COCC(=O)c1cccc(OC)c1 + water, O → COCC(O)(O)c1cccc(OC)c1 | hydration of the carbonyl group | -27.3 | 21.9 |
| COCC(=O)c1cccc(OC)c1 + hydrogen cyanide, C#N → COCC(O)(C#N)c1cccc(OC)c1 | addition of hydrogen cyanide to the carbonyl group | -46.4 | 0.4 |
| COCC(=O)c1cccc(OC)c1 + nitric acid, O[N+](=O)[O-] → COCC(=O)c1cc(OC)cc([N+](=O)[O-])c1 + water, O | nitration of the aromatic ring with nitric acid | -123.1 | -117.1 |
| COCC(=O)c1cccc(OC)c1 + chlorine, ClCl → COc1cccc(C(=O)C(Cl)OC)c1 + hydrogen chloride, Cl | chlorination of a saturated carbon | -132.7 | -129.5 |
| COCC(=O)c1cccc(OC)c1 + chlorine, ClCl → COCC(=O)c1cccc(OC)c1Cl + hydrogen chloride, Cl | chlorination of the aromatic ring | -98.0 | -95.5 |
| COCC(=O)c1cccc(OC)c1 + hydrogen, [H][H] → COCC(O)c1cccc(OC)c1 | hydrogenation of the C=O bond | -67.3 | -31.3 |
| COCC(=O)c1cccc(OC)c1 + methane, C → COCC=O + COc1cccc(C)c1 | exchange of groups with methane | 43.0 | 27.0 |
| COCC(=O)c1cccc(OC)c1 + methylamine, CN → CN=C(COC)c1cccc(OC)c1 + water, O | imine formation with methylamine | 1.5 | 6.8 |
| COCC(=O)c1cccc(S(C)(=O)=O)c1 + hydroxylamine, NO → COCC(=NO)c1cccc(S(C)(=O)=O)c1 + water, O | oxime formation | -46.0 | -38.1 |
| COCC(=O)c1cccc(S(C)(=O)=O)c1 + methane, C → CC(=O)c1cccc(S(C)(=O)=O)c1 + dimethyl ether, COC | exchange of groups with methane | 8.1 | -0.1 |
| COCC(=O)c1cccc(S(C)(=O)=O)c1 + water, O → COCC(O)(O)c1cccc(S(C)(=O)=O)c1 | hydration of the carbonyl group | -31.5 | 17.7 |
| COCC(=O)c1cccc(S(C)(=O)=O)c1 + chlorine, ClCl → COCC(=O)c1cccc(S(C)(=O)=O)c1Cl + hydrogen chloride, Cl | chlorination of the aromatic ring | -92.5 | -88.5 |
| COCC(=O)c1cccc(S(C)(=O)=O)c1 + chlorine, ClCl → CS(=O)(=O)c1cccc(C(=O)COCCl)c1 + hydrogen chloride, Cl | chlorination of a saturated carbon | -134.0 | -129.2 |
| COCC(=O)c1cccc(S(C)(=O)=O)c1 + methane, C → CCOC + CS(=O)(=O)c1cccc(C=O)c1 | exchange of groups with methane | 23.0 | 12.3 |
| COCC(=O)c1cccc(S(C)(=O)=O)c1 + hydrogen, [H][H] → COCC(O)c1cccc(S(C)(=O)=O)c1 | hydrogenation of the C=O bond | -74.8 | -38.1 |
| COCC(=O)c1cccc(S(C)(=O)=O)c1 + nitric acid, O[N+](=O)[O-] → COCC(=O)c1cc(S(C)(=O)=O)ccc1[N+](=O)[O-] + water, O | nitration of the aromatic ring with nitric acid | -107.4 | -99.5 |
| COCC(=O)c1ccccc1 + methylamine, CN → CN=C(COC)c1ccccc1 + water, O | imine formation with methylamine | -0.6 | 5.3 |
| COCC(=O)c1ccccc1 + chlorine, ClCl → COCC(=O)c1ccccc1Cl + hydrogen chloride, Cl | chlorination of the aromatic ring | -108.5 | -105.4 |
| COCC(=O)c1ccccc1 + chlorine, ClCl → COCC(=O)c1cccc(Cl)c1 + hydrogen chloride, Cl | chlorination of the aromatic ring | -121.1 | -118.6 |
| COCC(=O)c1ccccc1 + hydroxylamine, NO → COCC(=NO)c1ccccc1 + water, O | oxime formation | -43.2 | -35.4 |
| COCC(=O)c1ccccc1 + nitric acid, O[N+](=O)[O-] → COCC(=O)c1cccc([N+](=O)[O-])c1 + water, O | nitration of the aromatic ring with nitric acid | -123.8 | -117.4 |
| COCC(=O)c1ccccc1 + chlorine, ClCl → COC(Cl)C(=O)c1ccccc1 + hydrogen chloride, Cl | chlorination of a saturated carbon | -133.0 | -129.7 |
| COCC(=O)c1ccccc1 + hydrogen cyanide, C#N → COCC(O)(C#N)c1ccccc1 | addition of hydrogen cyanide to the carbonyl group | -48.5 | -1.4 |
| COCC(=O)c1ccccc1 + water, O → COCC(O)(O)c1ccccc1 | hydration of the carbonyl group | -28.0 | 21.3 |
| COc1cccc(C(=O)CC(C)=O)c1 + methanol, CO → COc1cccc(C(O)(CC(C)=O)OC)c1 | addition of methanol to the carbonyl group | -42.3 | 13.4 |
| COc1cccc(C(=O)CC(C)=O)c1 + hydroxylamine, NO → COc1cccc(C(CC(C)=O)=NO)c1 + water, O | oxime formation | -42.2 | -35.2 |
| COc1cccc(C(=O)CC(C)=O)c1 + methane, C → CC(=O)CC=O + COc1cccc(C)c1 | exchange of groups with methane | 51.6 | 35.2 |
| COc1cccc(C(=O)CC(C)=O)c1 + hydrogen, [H][H] → COc1cccc(C(O)CC(C)=O)c1 | hydrogenation of the C=O bond | -60.5 | -24.7 |
| COc1cccc(C(=O)CC(C)=O)c1 + chlorine, ClCl → COc1cc(C(=O)CC(C)=O)ccc1Cl + hydrogen chloride, Cl | chlorination of the aromatic ring | -116.1 | -113.1 |
| COc1cccc(C(=O)CC(C)=O)c1 + hydrogen, [H][H] → COc1cccc(C(=O)CC(C)O)c1 | hydrogenation of the C=O bond | -67.0 | -27.9 |
| COc1cccc(C(=O)CC(C)=O)c1 + hydroxylamine, NO → COc1cccc(C(=O)CC(C)=NO)c1 + water, O | oxime formation | -46.3 | -39.8 |
| COc1cccc(C(=O)CC(C)=O)c1 + chlorine, ClCl → COc1cccc(C(=O)CC(=O)CCl)c1 + hydrogen chloride, Cl | chlorination of a saturated carbon | -105.7 | -101.8 |
| COc1cccc(C(=O)CC=O)c1 + water, O → COc1cccc(C(=O)CC(O)O)c1 | hydration of the carbonyl group | -41.2 | 10.1 |
| COc1cccc(C(=O)CC=O)c1 + methanol, CO → COc1cccc(C(=O)CC(O)OC)c1 | addition of methanol to the carbonyl group | -59.0 | -2.9 |
| COc1cccc(C(=O)CC=O)c1 + methane, C → propanal, CCC=O + COc1cccc(C=O)c1 | exchange of groups with methane | 24.4 | 15.0 |
| COc1cccc(C(=O)CC=O)c1 + hydrogen, [H][H] → COc1cccc(C(=O)CCO)c1 | hydrogenation of the C=O bond | -87.4 | -48.5 |
| COc1cccc(C(=O)CC=O)c1 + hydrogen peroxide, OO → COc1cccc(C(=O)CC(=O)O)c1 + water, O | oxidation of the C(=O)-H group with hydrogen peroxide | -370.5 | -362.8 |
| COc1cccc(C(=O)CC=O)c1 + nitric acid, O[N+](=O)[O-] → COc1cc(C(=O)CC=O)cc([N+](=O)[O-])c1 + water, O | nitration of the aromatic ring with nitric acid | -120.5 | -115.4 |
| COc1cccc(C(=O)CC=O)c1 + hydrogen, [H][H] → COc1cccc(C(O)CC=O)c1 | hydrogenation of the C=O bond | -62.2 | -24.1 |
| COc1cccc(C(=O)CC=O)c1 + hydroxylamine, NO → COc1cccc(C(CC=O)=NO)c1 + water, O | oxime formation | -46.1 | -38.9 |